Tautomers (computed, gas phase, 298.15 K, machine-learned potential, ±0.4 kcal/mol)

{"tautomer_a": "COCCC(O)=CCO", "tautomer_b": "COCCC(=O)CCO", "delta_h_a_to_b_kcal_per_mol": -10.9, "delta_g_a_to_b_kcal_per_mol": -10.3, "b_at_equilibrium": ">99"}
{"tautomer_a": "COCC=C(O)CCO", "tautomer_b": "COCCC(=O)CCO", "delta_h_a_to_b_kcal_per_mol": -9.3, "delta_g_a_to_b_kcal_per_mol": -9.7, "b_at_equilibrium": ">99"}
{"tautomer_a": "CN(C)C(O)=CB(O)O", "tautomer_b": "CN(C)C(=O)CB(O)O", "delta_h_a_to_b_kcal_per_mol": -16.8, "delta_g_a_to_b_kcal_per_mol": -17.5, "b_at_equilibrium": ">99"}
{"tautomer_a": "S=c1cc[nH]c(Cl)n1", "tautomer_b": "Sc1ccnc(Cl)n1", "delta_h_a_to_b_kcal_per_mol": -10.9, "delta_g_a_to_b_kcal_per_mol": -10.8, "b_at_equilibrium": ">99"}
{"tautomer_a": "S=c1ccnc(Cl)[nH]1", "tautomer_b": "Sc1ccnc(Cl)n1", "delta_h_a_to_b_kcal_per_mol": -1.7, "delta_g_a_to_b_kcal_per_mol": -2.0, "b_at_equilibrium": 96}
{"tautomer_a": "CSC(O)=C(O)CBr", "tautomer_b": "CSC(O)C(=O)CBr", "delta_h_a_to_b_kcal_per_mol": -5.8, "delta_g_a_to_b_kcal_per_mol": -5.6, "b_at_equilibrium": ">99"}
{"tautomer_a": "CSC(O)C(O)=CBr", "tautomer_b": "CSC(O)C(=O)CBr", "delta_h_a_to_b_kcal_per_mol": -10.1, "delta_g_a_to_b_kcal_per_mol": -9.9, "b_at_equilibrium": ">99"}
{"tautomer_a": "CSC(=O)C(O)CBr", "tautomer_b": "CSC(O)C(=O)CBr", "delta_h_a_to_b_kcal_per_mol": 8.3, "delta_g_a_to_b_kcal_per_mol": 8.2, "b_at_equilibrium": "<1"}
{"tautomer_a": "C=C(O)CCC(O)C#N", "tautomer_b": "CC(=O)CCC(O)C#N", "delta_h_a_to_b_kcal_per_mol": -13.4, "delta_g_a_to_b_kcal_per_mol": -14.1, "b_at_equilibrium": ">99"}
{"tautomer_a": "CC(O)=CCC(O)C#N", "tautomer_b": "CC(=O)CCC(O)C#N", "delta_h_a_to_b_kcal_per_mol": -11.1, "delta_g_a_to_b_kcal_per_mol": -11.1, "b_at_equilibrium": ">99"}
{"tautomer_a": "CN1NC=C(N=O)N1", "tautomer_b": "Cn1ncc(NO)n1", "delta_h_a_to_b_kcal_per_mol": -50.1, "delta_g_a_to_b_kcal_per_mol": -51.4, "b_at_equilibrium": ">99"}
{"tautomer_a": "Cn1ncc(=NO)[nH]1", "tautomer_b": "Cn1ncc(NO)n1", "delta_h_a_to_b_kcal_per_mol": -15.9, "delta_g_a_to_b_kcal_per_mol": -17.3, "b_at_equilibrium": ">99"}
{"tautomer_a": "C=C(O)OC(C)=C(C)O", "tautomer_b": "CC(=O)OC(C)C(C)=O", "delta_h_a_to_b_kcal_per_mol": -35.0, "delta_g_a_to_b_kcal_per_mol": -35.4, "b_at_equilibrium": ">99"}
{"tautomer_a": "C=C(O)OC(C)C(=C)O", "tautomer_b": "CC(=O)OC(C)C(C)=O", "delta_h_a_to_b_kcal_per_mol": -37.7, "delta_g_a_to_b_kcal_per_mol": -38.8, "b_at_equilibrium": ">99"}
{"tautomer_a": "C=C(O)OC(C)C(C)=O", "tautomer_b": "CC(=O)OC(C)C(C)=O", "delta_h_a_to_b_kcal_per_mol": -25.5, "delta_g_a_to_b_kcal_per_mol": -26.2, "b_at_equilibrium": ">99"}
{"tautomer_a": "CC(=O)OC(C)=C(C)O", "tautomer_b": "CC(=O)OC(C)C(C)=O", "delta_h_a_to_b_kcal_per_mol": -11.1, "delta_g_a_to_b_kcal_per_mol": -10.8, "b_at_equilibrium": ">99"}
{"tautomer_a": "CC1CC(F)=C(O)O1", "tautomer_b": "CC1CC(F)C(=O)O1", "delta_h_a_to_b_kcal_per_mol": -27.9, "delta_g_a_to_b_kcal_per_mol": -27.4, "b_at_equilibrium": ">99"}
{"tautomer_a": "C=C(O)CC#N", "tautomer_b": "CC(=O)CC#N", "delta_h_a_to_b_kcal_per_mol": -10.4, "delta_g_a_to_b_kcal_per_mol": -11.1, "b_at_equilibrium": ">99"}
{"tautomer_a": "CC(O)=CC#N", "tautomer_b": "CC(=O)CC#N", "delta_h_a_to_b_kcal_per_mol": -2.7, "delta_g_a_to_b_kcal_per_mol": -3.4, "b_at_equilibrium": ">99"}
{"tautomer_a": "N=C(O)C=C(O)CC=O", "tautomer_b": "NC(=O)CC(=O)C=CO", "delta_h_a_to_b_kcal_per_mol": -16.9, "delta_g_a_to_b_kcal_per_mol": -16.6, "b_at_equilibrium": ">99"}
{"tautomer_a": "NC(O)=CC(=O)CC=O", "tautomer_b": "NC(=O)CC(=O)C=CO", "delta_h_a_to_b_kcal_per_mol": -6.8, "delta_g_a_to_b_kcal_per_mol": -6.2, "b_at_equilibrium": ">99"}
{"tautomer_a": "N=C(O)CC(=O)CC=O", "tautomer_b": "NC(=O)CC(=O)C=CO", "delta_h_a_to_b_kcal_per_mol": -17.5, "delta_g_a_to_b_kcal_per_mol": -16.4, "b_at_equilibrium": ">99"}
{"tautomer_a": "NC(O)=CC(=O)C=CO", "tautomer_b": "NC(=O)CC(=O)C=CO", "delta_h_a_to_b_kcal_per_mol": -11.7, "delta_g_a_to_b_kcal_per_mol": -12.4, "b_at_equilibrium": ">99"}
{"tautomer_a": "OCC(O)=C1CC1", "tautomer_b": "O=C(CO)C1CC1", "delta_h_a_to_b_kcal_per_mol": -25.8, "delta_g_a_to_b_kcal_per_mol": -25.3, "b_at_equilibrium": ">99"}
{"tautomer_a": "O=CC(O)C1CC1", "tautomer_b": "O=C(CO)C1CC1", "delta_h_a_to_b_kcal_per_mol": -7.2, "delta_g_a_to_b_kcal_per_mol": -7.4, "b_at_equilibrium": ">99"}
{"tautomer_a": "OC=C(O)C1CC1", "tautomer_b": "O=C(CO)C1CC1", "delta_h_a_to_b_kcal_per_mol": -12.9, "delta_g_a_to_b_kcal_per_mol": -12.9, "b_at_equilibrium": ">99"}
{"tautomer_a": "O=CC=COC=C(O)O", "tautomer_b": "O=CC=COCC(=O)O", "delta_h_a_to_b_kcal_per_mol": -23.8, "delta_g_a_to_b_kcal_per_mol": -23.2, "b_at_equilibrium": ">99"}